**Computed bond lengths and angles (isolated molecules, atoms numbered as in the SMILES, hydrogens last)**

CS(=O)(=O)[C@H]1CCN(Br)C(=O)C1

bond	length (Å)
C1-S2	1.766
S2=O3	1.435
S2=O4	1.434
S2-C5	1.789
C5-C6	1.521
C6-C7	1.517
C7-N8	1.462
N8-Br9	1.851
N8-C10	1.375
C10=O11	1.210
C10-C12	1.522
C12-C5	1.520

angle	value (degrees)
C1-S2-O3	108.2
C1-S2-O4	107.9
C1-S2-C5	104.5
O3-S2-O4	120.1
O3-S2-C5	108.0
O4-S2-C5	107.0
S2-C5-C6	108.0
S2-C5-C12	112.2
C6-C5-C12	109.6
C5-C6-C7	109.1
C6-C7-N8	110.9
C7-N8-Br9	113.9
C7-N8-C10	125.3
Br9-N8-C10	115.4

C#C[C@H]1N[C@H]1C=O

bond	length (Å)
C1#C2	1.205
C2-C3	1.440
C3-N4	1.464
N4-C5	1.457
C5-C6	1.486
C6=O7	1.208
C5-C3	1.504

angle	value (degrees)
C1-C2-C3	178.9
C2-C3-N4	120.5
C2-C3-C5	120.7
N4-C3-C5	58.8
C3-N4-C5	62.0
N4-C5-C6	118.1
N4-C5-C3	59.2
C6-C5-C3	117.8
C5-C6-O7	122.8

FC(F)(F)c1nnn(C(F)(F)F)n1

bond	length (Å)
F1-C2	1.326
C2-F3	1.328
C2-F4	1.331
C2-C5	1.501
C5:N6	1.355
N6:N7	1.298
N7:N8	1.333
N8-C9	1.450
C9-F10	1.319
C9-F11	1.314
C9-F12	1.310
N8:N13	1.324
N13:C5	1.317

angle	value (degrees)
F1-C2-F3	108.7
F1-C2-F4	108.4
F1-C2-C5	110.7
F3-C2-F4	108.0
F3-C2-C5	110.5
F4-C2-C5	110.6
C2-C5-N6	122.8
C2-C5-N13	123.8
N6-C5-N13	113.4
C5-N6-N7	106.1
N6-N7-N8	105.5
N7-N8-C9	123.5
N7-N8-N13	114.7
C9-N8-N13	121.6

C=CCO/C=C/c1ccc(OC)cc1

bond	length (Å)
C1=C2	1.330
C2-C3	1.492
C3-O4	1.412
O4-C5	1.354
C5=C6	1.340
C6-C7	1.467
C7:C8	1.392
C8:C9	1.394
C9:C10	1.389
C10-O11	1.361
O11-C12	1.413
C10:C13	1.397
C13:C14	1.381
C14:C7	1.403

angle	value (degrees)
C1-C2-C3	125.1
C2-C3-O4	109.8
C3-O4-C5	116.3
O4-C5-C6	127.6
C5-C6-C7	123.7
C6-C7-C8	119.4
C6-C7-C14	123.2
C8-C7-C14	117.4
C7-C8-C9	122.1
C8-C9-C10	119.4
C9-C10-O11	124.7
C9-C10-C13	119.5
O11-C10-C13	115.8
C10-O11-C12	116.8

C=CCO/C=C\c1ccc(OC)cc1

bond	length (Å)
C1=C2	1.330
C2-C3	1.498
C3-O4	1.416
O4-C5	1.360
C5=C6	1.339
C6-C7	1.461
C7:C8	1.397
C8:C9	1.394
C9:C10	1.391
C10-O11	1.361
O11-C12	1.413
C10:C13	1.396
C13:C14	1.381
C14:C7	1.404

angle	value (degrees)
C1-C2-C3	124.4
C2-C3-O4	113.1
C3-O4-C5	114.4
O4-C5-C6	123.7
C5-C6-C7	129.3
C6-C7-C8	124.3
C6-C7-C14	118.3
C8-C7-C14	117.4
C7-C8-C9	121.4
C8-C9-C10	120.0
C9-C10-O11	124.6
C9-C10-C13	119.5
O11-C10-C13	115.9
C10-O11-C12	116.8

C#CN1C[C@H]1c1ccc(C#N)cc1

bond	length (Å)
C1#C2	1.205
C2-N3	1.358
N3-C4	1.469
C4-C5	1.487
C5-C6	1.483
C6:C7	1.394
C7:C8	1.387
C8:C9	1.395
C9-C10	1.434
C10#N11	1.158
C9:C12	1.397
C12:C13	1.386
C5-N3	1.476
C13:C6	1.395

angle	value (degrees)
C1-C2-N3	177.7
C2-N3-C4	116.4
C2-N3-C5	115.9
C4-N3-C5	60.6
N3-C4-C5	59.9
C4-C5-C6	121.6
C4-C5-N3	59.5
C6-C5-N3	116.7
C5-C6-C7	119.4
C5-C6-C13	121.0
C7-C6-C13	119.5
C6-C7-C8	120.6
C7-C8-C9	119.6
C8-C9-C10	119.9